Bonds broken and formed (calculated, gas phase, 298.15 K, bond dissociation enthalpies in kJ/mol, machine-learned potential, ±2 kJ/mol)

COC(=O)C(C)CC=O + chlorine (ClCl) → hydrogen chloride (Cl) + COC(=O)C(CCl)CC=O
Broken: H-C in COC(=O)C(C)CC=O 427.4, Cl-Cl in chlorine (ClCl) 242.0
Formed: H-Cl in hydrogen chloride (Cl) 431.1, C-Cl in COC(=O)C(CCl)CC=O 353.2
ΔH = 669.4 - 784.3 = -114.9 kJ/mol